Proton affinities, computed (isolated molecules, 298.15 K, ±2 kJ/mol)

**NCCC(O)CC=O**

ion formed: atom; proton affinity (kJ/mol)
[NH3+]CCC(O)CC=O: N; 964

**CSc1cccc(C(=O)OCC(C)=O)c1**

CSc1cccc(C(=[OH+])OCC(C)=O)c1: O; 875
C[SH+]c1cccc(C(=O)OCC(C)=O)c1: S; 843
CSc1cccc(C(=O)[OH+]CC(C)=O)c1: O; 807